# Reaction enthalpies from bond strengths (computed, isolated molecules, 298.15 K, bond dissociation enthalpies in kJ/mol, machine-learned potential, ±2 kJ/mol)

C1=C(c2ccco2)C1 + chloromethane (CCl) -> 2-methylfuran (Cc1ccco1) + ClC1=CC1: ΔH 22.4 kJ/mol
  broken: C-C in C1=C(c2ccco2)C1 528.0, C-Cl in chloromethane (CCl) 349.7
  formed: C-C in 2-methylfuran (Cc1ccco1) 472.5, C-Cl in ClC1=CC1 382.8